Calculated positions (Å), relaxed positions (Å), forces (eV/Å, ±0.009) and work on the way back, half of force times distance (eV), distorted molecules. Atoms in the order of the SMILES, hydrogens last

## CC(=O)N[C@@H]1N[C@@H]1[C@H]1CO1

atom x y z x0 y0 z0 Fx Fy Fz work
C1 -2.76 -0.70 -0.26 -2.78 -0.68 -0.28 -1.05 -0.30 -1.34 0.02
C2 -1.29 -1.08 -0.35 -1.33 -1.08 -0.43 -1.43 -1.61 -5.32 0.24
O3 -0.87 -1.57 -1.49 -0.89 -1.56 -1.46 -0.78 1.57 4.35 0.08
N4 -0.54 -0.86 0.71 -0.54 -0.87 0.66 0.69 -1.71 -2.68 0.08
C5 0.80 -1.11 0.65 0.86 -1.11 0.60 4.48 -0.15 -0.48 0.15
N6 1.62 -0.09 1.41 1.64 -0.17 1.39 2.25 -3.07 -0.05 0.15
C7 1.82 -0.16 -0.09 1.77 -0.16 -0.07 -2.94 -0.47 2.10 0.09
C8 1.23 0.95 -0.81 1.25 1.03 -0.80 -0.16 2.14 -2.41 0.07
C9 0.65 2.09 -0.10 0.64 2.15 -0.10 -0.98 1.56 0.57 0.05
O10 1.98 2.26 -0.66 1.98 2.25 -0.60 -1.32 -1.16 0.29 0.01
H11 -3.47 -1.56 -0.54 -3.40 -1.55 -0.50 1.38 1.07 0.56 0.06
H12 -3.08 -0.29 0.70 -3.02 -0.31 0.71 0.15 -0.07 0.04 0.01
H13 -2.96 0.08 -1.05 -3.00 0.09 -1.01 0.36 -0.70 0.87 0.01
H14 -0.94 -0.37 1.42 -0.89 -0.38 1.46 -1.11 1.76 2.90 0.02
H15 1.18 -2.18 0.53 1.14 -2.16 0.60 -0.97 1.53 0.73 0.06
H16 2.43 -0.67 1.87 2.44 -0.63 1.82 -1.91 1.71 -1.04 0.05
H17 2.67 -0.59 -0.52 2.67 -0.59 -0.49 1.03 -0.68 -0.18 0.00
H18 0.91 0.79 -1.91 0.97 0.84 -1.83 0.62 0.05 2.15 0.11
H19 -0.16 2.77 -0.57 -0.08 2.77 -0.63 1.35 -1.31 0.44 0.04
H20 0.57 2.09 1.03 0.56 2.11 0.97 0.36 -0.15 -1.49 0.04

Sum of the work: 1.34 eV. Energy above the relaxed shape: 1.39 eV

## COC/C=C/CCO

atom x y z x0 y0 z0 Fx Fy Fz work
C1 -0.64 2.23 2.75 -0.62 2.22 2.77 -1.12 -1.55 -0.97 -0.01
O2 0.02 1.58 1.65 0.00 1.59 1.67 -1.85 0.98 -0.02 0.02
C3 -1.02 1.26 0.66 -0.95 1.21 0.70 6.50 -9.40 3.27 0.53
C4 -0.21 0.58 -0.45 -0.22 0.61 -0.46 -1.06 3.85 2.13 0.05
C5 -0.44 -0.59 -0.87 -0.46 -0.62 -0.92 -0.06 -4.07 -3.33 0.14
C6 0.31 -1.25 -2.09 0.28 -1.25 -2.05 -2.49 -2.08 3.57 0.11
C7 1.24 -2.34 -1.56 1.23 -2.33 -1.54 -2.17 1.91 4.34 0.06
O8 2.27 -1.76 -0.69 2.24 -1.80 -0.70 -1.34 0.01 -0.13 0.02
H9 0.07 2.54 3.42 0.16 2.50 3.47 1.90 0.57 1.52 0.11
H10 -1.21 3.11 2.49 -1.17 3.11 2.46 -0.24 -0.04 -0.47 0.00
H11 -1.29 1.49 3.27 -1.32 1.54 3.27 0.15 0.48 -0.33 0.01
H12 -1.69 0.51 1.15 -1.66 0.49 1.12 0.27 0.58 -0.52 0.01
H13 -1.49 2.01 0.41 -1.51 2.09 0.37 -4.58 7.73 -2.65 0.41
H14 0.55 1.20 -0.85 0.53 1.23 -0.93 0.72 0.45 -0.49 0.02
H15 -1.23 -1.19 -0.45 -1.21 -1.23 -0.43 -0.29 -0.22 0.28 0.00
H16 0.81 -0.52 -2.56 0.86 -0.50 -2.59 2.29 2.74 -1.78 0.11
H17 -0.39 -1.66 -2.82 -0.41 -1.71 -2.76 -0.18 -0.12 0.27 0.01
H18 1.70 -2.75 -2.36 1.75 -2.80 -2.37 1.91 -1.91 -2.37 0.11
H19 0.61 -3.09 -0.94 0.66 -3.11 -1.01 1.16 0.88 -1.27 0.06
H20 1.81 -1.22 0.00 1.81 -1.23 -0.05 0.49 -0.79 -1.05 0.03

Sum of the work: 1.82 eV. Energy above the relaxed shape: 1.70 eV

## C=C(C)[C@@H]1N[C@@H]1NC(C)=O

atom x y z x0 y0 z0 Fx Fy Fz work
C1 0.93 1.96 1.16 0.95 1.99 1.18 -4.41 1.92 3.59 0.02
C2 1.19 1.46 0.00 1.23 1.44 0.00 1.28 -1.73 -1.76 0.04
C3 2.67 1.11 -0.37 2.63 1.16 -0.44 -8.38 7.17 -5.71 0.55
C4 0.18 1.03 -1.05 0.19 1.03 -0.98 -1.85 -0.30 -2.19 -0.09
N5 -1.39 1.00 -0.74 -1.25 1.05 -0.69 3.30 -2.29 -5.63 0.03
C6 -0.56 -0.33 -0.92 -0.55 -0.24 -0.80 5.79 13.88 14.81 1.54
N7 -0.14 -1.00 0.35 -0.30 -1.02 0.35 -10.20 -7.18 -10.00 0.89
C8 -1.11 -1.94 0.78 -1.14 -1.97 0.86 2.58 -1.50 4.40 0.16
C9 -2.22 -2.32 -0.05 -2.31 -2.36 -0.01 6.97 -10.78 2.42 -0.05
O10 -1.07 -2.53 1.92 -0.93 -2.48 1.95 0.79 2.46 -2.91 0.07
H11 -0.24 2.18 1.64 -0.06 2.22 1.49 3.40 -0.62 -1.77 0.43
H12 1.68 2.32 1.83 1.74 2.26 1.87 0.25 -0.24 0.11 0.02
H13 2.62 0.22 -0.67 2.77 0.09 -0.64 -0.26 -7.90 -2.72 0.45
H14 3.35 1.17 0.25 3.35 1.46 0.31 6.22 1.62 6.13 0.42
H15 2.72 1.72 -1.33 2.85 1.69 -1.37 1.08 -0.54 1.18 0.05
H16 0.40 1.43 -2.15 0.42 1.31 -2.00 -0.50 -0.97 2.58 0.25
H17 -1.37 1.17 0.18 -1.40 1.25 0.29 -0.33 0.65 4.93 0.30
H18 -0.77 -0.90 -1.52 -0.82 -0.81 -1.67 -4.11 -10.22 -11.93 0.54
H19 0.34 -0.62 0.93 0.41 -0.70 1.00 7.11 5.72 8.48 0.32
H20 -2.75 -3.02 0.56 -2.92 -3.07 0.53 -0.53 -0.59 -0.11 0.06
H21 -1.99 -2.68 -1.01 -1.95 -2.82 -0.94 0.71 -1.05 -0.83 0.06
H22 -2.70 -1.63 -0.25 -2.90 -1.49 -0.28 -8.91 12.48 -3.08 1.81

Sum of the work: 7.87 eV. Energy above the relaxed shape: 7.39 eV